# Enthalpies of homolysis, calculated (isolated molecules, 298.15 K, some bonds left out, ±0.5 kcal/mol)

## CC(=O)Oc1ncccc1C(F)(F)F

| bond | radicals formed | enthalpy of homolysis (kcal/mol) |
| --- | --- | --- |
| C-O | acetyl radical (C[C]=O) + [O]c1ncccc1C(F)(F)F | 82.5 |
| C-C | methyl radical ([CH3]) + O=[C]Oc1ncccc1C(F)(F)F | 94.2 |
| C-O | CC([O])=O + FC(F)(F)c1[c]nccc1 | 98.2 |
| C-H | [CH2]C(=O)Oc1ncccc1C(F)(F)F + hydrogen atom ([H]) | 98.9 |
| C-H | CC(=O)Oc1n[c]ccc1C(F)(F)F + hydrogen atom ([H]) | 108.8 |
| C-C | CC(=O)Oc1[c]cccn1 + F[C](F)F | 109.6 |
| C-H | CC(=O)Oc1ncc[c]c1C(F)(F)F + hydrogen atom ([H]) | 114.2 |
| C-H | CC(=O)Oc1nc[c]cc1C(F)(F)F + hydrogen atom ([H]) | 114.9 |
| C-F | CC(=O)Oc1ncccc1[C](F)F + fluorine atom ([F]) | 119.2 |

## C=NC(=O)CN(C)C

| bond | radicals formed | enthalpy of homolysis (kcal/mol) |
| --- | --- | --- |
| C-C | C=N[C]=O + [CH2]N(C)C | 60.3 |
| C-N | C=[N] + CN(C)C[C]=O | 71.4 |
| C-N | [CH2]C(=O)N=C + C[N]C | 72.5 |
| C-H | C=NC(=O)[CH]N(C)C + hydrogen atom ([H]) | 74.7 |
| C-N | C=NC(=O)C[N]C + methyl radical ([CH3]) | 78.6 |
| C-H | [CH2]N(C)CC(=O)N=C + hydrogen atom ([H]) | 92.7 |
| C-H | [CH]=NC(=O)CN(C)C + hydrogen atom ([H]) | 97.4 |

## CSC(O)CC(=O)CN(C)C

| bond | radicals formed | enthalpy of homolysis (kcal/mol) |
| --- | --- | --- |
| C-S | C[S] + CN(C)CC(=O)C[CH]O | 69.7 |
| C-N | [CH2]C(=O)CC(O)SC + C[N]C | 74.4 |
| C-S | methyl radical ([CH3]) + CN(C)CC(=O)CC(O)[S] | 75.5 |
| C-C | CSC(O)C[C]=O + [CH2]N(C)C | 77.8 |
| C-N | C[N]CC(=O)CC(O)SC + methyl radical ([CH3]) | 79.8 |
| C-H | CSC(O)CC(=O)[CH]N(C)C + hydrogen atom ([H]) | 80.3 |
| C-C | CS[CH]O + [CH2]C(=O)CN(C)C | 80.5 |
| C-C | [CH2]C(O)SC + CN(C)C[C]=O | 84.6 |
| C-H | CS[C](O)CC(=O)CN(C)C + hydrogen atom ([H]) | 90.2 |
| C-H | CSC(O)[CH]C(=O)CN(C)C + hydrogen atom ([H]) | 92.2 |
| C-O | CS[CH]CC(=O)CN(C)C + hydroxyl radical ([OH]) | 92.5 |
| C-H | [CH2]SC(O)CC(=O)CN(C)C + hydrogen atom ([H]) | 94.3 |
| C-H | [CH2]N(C)CC(=O)CC(O)SC + hydrogen atom ([H]) | 95.9 |
| O-H | CSC([O])CC(=O)CN(C)C + hydrogen atom ([H]) | 105.9 |

## NCc1cnc(CO)nc1

| bond | radicals formed | enthalpy of homolysis (kcal/mol) |
| --- | --- | --- |
| C-N | amino radical ([NH2]) + [CH2]c1cnc(CO)nc1 | 74.0 |
| C-H | NCc1cnc([CH]O)nc1 + hydrogen atom ([H]) | 80.1 |
| C-H | N[CH]c1cnc(CO)nc1 + hydrogen atom ([H]) | 80.3 |
| C-O | [CH2]c1ncc(CN)cn1 + hydroxyl radical ([OH]) | 85.8 |
| C-C | [CH2]N + OCc1nc[c]cn1 | 97.9 |
| C-C | NCc1cn[c]nc1 + [CH2]O | 100.3 |
| N-H | [NH]Cc1cnc(CO)nc1 + hydrogen atom ([H]) | 100.5 |
| C-H | NCc1[c]nc(CO)nc1 + hydrogen atom ([H]) | 106.2 |
| O-H | NCc1cnc(C[O])nc1 + hydrogen atom ([H]) | 109.3 |

## COC(=O)c1c[nH]c(C(C)C)n1

| bond | radicals formed | enthalpy of homolysis (kcal/mol) |
| --- | --- | --- |
| C-C | C[CH]c1nc(C(=O)OC)c[nH]1 + methyl radical ([CH3]) | 76.7 |
| C-H | COC(=O)c1c[nH]c([C](C)C)n1 + hydrogen atom ([H]) | 85.6 |
| C-O | methyl radical ([CH3]) + CC(C)c1nc(C([O])=O)c[nH]1 | 87.1 |
| N-H | COC(=O)C1=C[N]C(C(C)C)=N1 + hydrogen atom ([H]) | 95.6 |
| C-H | [CH2]OC(=O)c1c[nH]c(C(C)C)n1 + hydrogen atom ([H]) | 98.8 |
| C-O | methoxy radical (C[O]) + CC(C)c1nc([C]=O)c[nH]1 | 99.9 |
| C-H | [CH2]C(C)c1nc(C(=O)OC)c[nH]1 + hydrogen atom ([H]) | 101.5 |
| C-C | COC(=O)c1c[nH][c]n1 + isopropyl radical (C[CH]C) | 108.2 |
| C-C | CO[C]=O + CC(C)c1n[c]c[nH]1 | 112.3 |
| C-H | COC(=O)c1[c][nH]c(C(C)C)n1 + hydrogen atom ([H]) | 121.4 |

## NC(Cc1ccccc1)C(=O)OCO

| bond | radicals formed | enthalpy of homolysis (kcal/mol) |
| --- | --- | --- |
| C-C | N[CH]C(=O)OCO + benzyl radical ([CH2]c1ccccc1) | 58.9 |
| C-H | N[C](Cc1ccccc1)C(=O)OCO + hydrogen atom ([H]) | 78.4 |
| C-N | amino radical ([NH2]) + O=C([CH]Cc1ccccc1)OCO | 81.0 |
| C-C | N[CH]Cc1ccccc1 + O=[C]OCO | 87.7 |
| C-H | NC([CH]c1ccccc1)C(=O)OCO + hydrogen atom ([H]) | 90.9 |
| C-O | NC([C]=O)Cc1ccccc1 + [O]CO | 98.5 |
| C-H | NC(Cc1ccccc1)C(=O)O[CH]O + hydrogen atom ([H]) | 98.8 |
| N-H | [NH]C(Cc1ccccc1)C(=O)OCO + hydrogen atom ([H]) | 101.0 |
| C-O | [CH2]OC(=O)C(N)Cc1ccccc1 + hydroxyl radical ([OH]) | 101.4 |
| C-C | [CH2]C(N)C(=O)OCO + phenyl radical ([c]1ccccc1) | 104.4 |
| O-H | NC(Cc1ccccc1)C(=O)OC[O] + hydrogen atom ([H]) | 107.5 |
| C-H | NC(Cc1c[c]ccc1)C(=O)OCO + hydrogen atom ([H]) | 111.9 |
| C-H | NC(Cc1[c]cccc1)C(=O)OCO + hydrogen atom ([H]) | 112.2 |
| C-H | NC(Cc1cc[c]cc1)C(=O)OCO + hydrogen atom ([H]) | 112.9 |

## CS(=O)(=O)c1ccc(Cl)s1

| bond | radicals formed | enthalpy of homolysis (kcal/mol) |
| --- | --- | --- |
| C-S | methyl radical ([CH3]) + O=[S](=O)c1ccc(Cl)s1 | 72.8 |
| C-S | C[S](=O)=O + Clc1cc[c]s1 | 85.8 |
| C-Cl | CS(=O)(=O)c1cc[c]s1 + chlorine atom ([Cl]) | 97.2 |
| C-H | [CH2]S(=O)(=O)c1ccc(Cl)s1 + hydrogen atom ([H]) | 103.9 |
| C-H | CS(=O)(=O)c1[c]cc(Cl)s1 + hydrogen atom ([H]) | 117.2 |
| C-H | CS(=O)(=O)c1c[c]c(Cl)s1 + hydrogen atom ([H]) | 117.5 |